Isomers, calculated (isolated molecules, 298.15 K)

C9H14F2O3 (±0.6 kcal/mol)

| isomer | enthalpy above the lowest of these (kcal/mol) |
| --- | --- |
| CC(=O)CC[C@H](C)OC(=O)CC(F)F | 2.2 |
| CC(C)(C)CC(=O)OC(=O)CC(F)F | 0.0 |

C4H3F3N4O (±0.5 kcal/mol)

| isomer | enthalpy above the lowest of these (kcal/mol) |
| --- | --- |
| ONc1nncnc1C(F)(F)F | 45.3 |
| Nc1cnc(OC(F)(F)F)nn1 | 0.0 |

C5H11NO2 (±0.18 kcal/mol)

| isomer | enthalpy above the lowest of these (kcal/mol) |
| --- | --- |
| N/C=C/[C@H](O)CCO | 0.5 |
| N/C=C\[C@H](O)CCO | 0.0 |

C2H5F2NO2S (±0.4 kcal/mol)

| isomer | enthalpy above the lowest of these (kcal/mol) |
| --- | --- |
| O=S(=O)(CF)NCF | 14.9 |
| NS(=O)(=O)CC(F)F | 0.0 |

C14H17ClFN3O3Si (±0.3 kcal/mol)

| isomer | enthalpy above the lowest of these (kcal/mol) |
| --- | --- |
| C#CC[Si@](CNC)(c1ncc(Cl)[nH]1)[C@H](C)/C(=C/C(=O)O)C(=O)F | 2.9 |
| C#CC[Si@](CNC)(c1ncc(Cl)[nH]1)[C@@H](C)/C(=C/C(=O)O)C(=O)F | 1.9 |
| C#CC[Si@](CNC)(c1ncc(Cl)[nH]1)[C@H](C)/C(=C\C(=O)O)C(=O)F | 1.7 |
| C#CC[Si@](CNC)(c1ncc(Cl)[nH]1)[C@@H](C)/C(=C\C(=O)O)C(=O)F | 0.0 |

C10H9N (±0.5 kcal/mol)

| isomer | enthalpy above the lowest of these (kcal/mol) |
| --- | --- |
| C#CCc1ccc(CC#C)[nH]1 | 93.1 |
| C#Cc1ccncc1C1CC1 | 70.6 |
| C#Cc1cc(C2CC2)ccn1 | 69.9 |
| C#Cc1ccnc(C2CC2)c1 | 68.4 |
| C#Cc1cccc(C2CC2)n1 | 67.3 |
| C#Cc1ccc(C2CC2)nc1 | 66.4 |
| C#CCc1cccnc1C=C | 63.7 |
| N#CC[C@H]1C=CC2=CC=C[C@H]21 | 48.5 |
| C/C=C/c1ccc(C#N)cc1 | 21.2 |
| Cc1cccc(/C=C/C#N)c1 | 20.9 |
| C=Cc1ccc2cc[nH]c2c1 | 16.7 |
| Cc1ccc2ccccc2n1 | 0.0 |